Acidities, calculated (isolated molecules, 298.15 K, ±0.5 kcal/mol)

CSN1CCC(CO)CC1=O

{"ion_formed": "CSN1CCC(C[O-])CC1=O", "atom": "O", "deprotonation_enthalpy_kcal_per_mol": 360.6}
{"ion_formed": "CSN1CCC(CO)[CH-]C1=O", "atom": "C", "deprotonation_enthalpy_kcal_per_mol": 364.7}

CSN1CCC(Cc2ccccc2)CC1=O

{"ion_formed": "CSN1CCC(Cc2ccccc2)[CH-]C1=O", "atom": "C", "deprotonation_enthalpy_kcal_per_mol": 366.2}

CSN1CCC(N(C)C)CC1=O

{"ion_formed": "CSN1CCC(N(C)C)[CH-]C1=O", "atom": "C", "deprotonation_enthalpy_kcal_per_mol": 364.9}

CSN1CCC(O)CC1=O

{"ion_formed": "CSN1CCC(O)[CH-]C1=O", "atom": "C", "deprotonation_enthalpy_kcal_per_mol": 360.3}
{"ion_formed": "CSN1CCC([O-])CC1=O", "atom": "O", "deprotonation_enthalpy_kcal_per_mol": 361.3}